**Electron affinities of radicals, calculated (isolated molecules, 298.15 K, ±0.02 eV)**

radical                               anion                                  electron affinity (eV)
[CH2]C(=O)OC1CC(=O)N(C2CC2)C1         [CH2-]C(=O)OC1CC(=O)N(C2CC2)C1         2.140
[CH2]C(=O)OC1CC(=O)N(N(C)C)C1         [CH2-]C(=O)OC1CC(=O)N(N(C)C)C1         2.121
[CH2]C(=O)OC1CC(=O)N(N)C1             [CH2-]C(=O)OC1CC(=O)N(N)C1             2.144
CC(=O)OC1[CH]C(=O)N(N)C1              CC(=O)OC1[CH-]C(=O)N(N)C1              2.252
CC(=O)OC1CC(=O)N([NH])C1              CC(=O)OC1CC(=O)N([NH-])C1              1.120
[CH2]C(=O)OC1CC(=O)N(S(C)(=O)=O)C1    [CH2-]C(=O)OC1CC(=O)N(S(C)(=O)=O)C1    2.524
CC(=O)OC1[CH]C(=O)N(S(C)(=O)=O)C1     CC(=O)OC1[CH-]C(=O)N(S(C)(=O)=O)C1     2.886
[CH2]S(=O)(=O)N1CC(OC(C)=O)CC1=O      [CH2-]S(=O)(=O)N1CC(OC(C)=O)CC1=O      2.688
[CH2]C(=O)OC1CC(=O)N(S)C1             [CH2-]C(=O)OC1CC(=O)N(S)C1             2.219
CC(=O)OC1[CH]C(=O)N(S)C1              CC(=O)OC1[CH-]C(=O)N(S)C1              2.401
CC(=O)OC1CC(=O)N([S])C1               CC(=O)OC1CC(=O)N([S-])C1               2.223
[CH2]C(=O)OC1CC(=O)N([N+](=O)[O-])C1  [CH2-]C(=O)OC1CC(=O)N([N+](=O)[O-])C1  2.442
CC(=O)OC1[CH]C(=O)N([N+](=O)[O-])C1   CC(=O)OC1[CH-]C(=O)N([N+](=O)[O-])C1   3.028
[CH2]C(=O)OC1CC(=O)N(c2ccccc2)C1      [CH2-]C(=O)OC1CC(=O)N(c2ccccc2)C1      2.225
CC(=O)OC1[CH]C(=O)N(c2ccccc2)C1       CC(=O)OC1[CH-]C(=O)N(c2ccccc2)C1       2.431
[CH2]C(=O)OC1CNC(=O)C1                [CH2-]C(=O)OC1CNC(=O)C1                2.130
CC(=O)OC1C[N]C(=O)C1                  CC(=O)OC1C[N-]C(=O)C1                  2.836
[CH2]C(=O)ON1CC(Br)CC1=O              [CH2-]C(=O)ON1CC(Br)CC1=O              2.473
[CH2]C(=O)ON1CC(C#N)CC1=O             [CH2-]C(=O)ON1CC(C#N)CC1=O             2.647
CC(=O)ON1C[C](C#N)CC1=O               CC(=O)ON1C[C-](C#N)CC1=O               2.074
CC(=O)ON1CC(C#N)[CH]C1=O              CC(=O)ON1CC(C#N)[CH-]C1=O              2.843
[CH2]C(=O)ON1CC(C(=O)O)CC1=O          [CH2-]C(=O)ON1CC(C(=O)O)CC1=O          2.981
CC(=O)ON1C[C](C(=O)O)CC1=O            CC(=O)ON1C[C-](C(=O)O)CC1=O            2.287
CC(=O)ON1CC(C([O])=O)CC1=O            CC(=O)ON1CC(C(=O)[O-])CC1=O            4.085
CC(=O)ON1CC(C(=O)O)[CH]C1=O           CC(=O)ON1CC(C(=O)O)[CH-]C1=O           2.562
[CH2]C(=O)ON1CC(C(C)(C)C)CC1=O        [CH2-]C(=O)ON1CC(C(C)(C)C)CC1=O        2.238
CC(=O)ON1CC(C(C)(C)C)[CH]C1=O         CC(=O)ON1CC(C(C)(C)C)[CH-]C1=O         2.266